## Torsional profiles (computed, gas phase, the rest relaxed at each angle, atoms numbered as in the SMILES, hydrogens last, ±0.1 kcal/mol)

### N/C=C/CCl

C2-C3-C4-Cl5 angle (degrees): relative energy (kcal/mol)
-150: 1.9
-120: 0.0
-90: 0.6
-60: 2.5
-30: 2.2
0: 1.7
30: 2.2
60: 2.5
90: 0.6
120: 0.0
150: 1.9
180: 4.2

### CBSC

C1-B2-S3-C4 angle (degrees): relative energy (kcal/mol)
-150: 2.4
-120: 10.6
-90: 18.9
-60: 10.6
-30: 2.7
0: 0.0
30: 2.7
60: 10.6
90: 18.9
120: 10.6
150: 2.4
180: 0.8

### Clc1ccc([C@@H]2CCCO2)cc1

C4-C5-C6-C7 angle (degrees): relative energy (kcal/mol)
-150: 2.0
-120: 0.6
-90: 0.0
-60: 0.3
-30: 1.0
0: 1.8
30: 2.0
60: 0.6
90: 0.0
120: 0.3
150: 1.0
180: 1.8